Conformers of N[C@H](COc1cccnc1)c1ncnc2ccccc12, computed (gas phase, atoms numbered as in the SMILES, hydrogens last, ±0.1 kcal/mol):

conformer,shape,ΔE (kcal/mol)
1,H21-N1-C2-C3 -166°; N1-C2-C3-O4 179°; C2-C3-O4-C5 -75°; C3-O4-C5-C6 -9°; N1-C2-C11-N12 40°,0.00
2,H21-N1-C2-C3 -163°; N1-C2-C3-O4 -179°; C2-C3-O4-C5 -76°; C3-O4-C5-C6 174°; N1-C2-C11-N12 40°,0.03
3,H21-N1-C2-C3 67°; N1-C2-C3-O4 60°; C2-C3-O4-C5 -177°; C3-O4-C5-C6 -2°; N1-C2-C11-N12 114°,0.49
4,H21-N1-C2-C3 -44°; N1-C2-C3-O4 61°; C2-C3-O4-C5 -174°; C3-O4-C5-C6 -3°; N1-C2-C11-N12 35°,0.78
5,H21-N1-C2-C3 -176°; N1-C2-C3-O4 -65°; C2-C3-O4-C5 177°; C3-O4-C5-C6 -178°; N1-C2-C11-N12 18°,1.50